Isomers, computed (isolated molecules, 298.15 K)

C11H14FNO2S (±3 kJ/mol):

| isomer | enthalpy above the lowest of these (kJ/mol) |
| --- | --- |
| CN(/C=C/c1ccc(F)cc1)CS(C)(=O)=O | 85.7 |
| CN(/C=C/S(C)(=O)=O)Cc1ccc(F)cc1 | 82.2 |
| CN(C[S@](C)=O)C(=O)Cc1ccc(F)cc1 | 35.8 |
| CN(Cc1ccc(F)cc1)C(=O)C[S@](C)=O | 33.9 |
| O=S(=O)(c1ccccc1)[C@]1(F)CCCCN1 | 0.0 |

C11H12N2O5S2 (±4 kJ/mol):

| isomer | enthalpy above the lowest of these (kJ/mol) |
| --- | --- |
| C/C(=C\c1c(C=O)ccnc1SC[N+](=O)[O-])S(C)(=O)=O | 67.1 |
| Cc1cncc(/C(C=O)=N\O)c1S(=O)(=O)[C@H]1COCS1 | 0.0 |

C5H6OS (±0.7 kJ/mol):

| isomer | enthalpy above the lowest of these (kJ/mol) |
| --- | --- |
| C#C/C=C\[S@](C)=O | 9.8 |
| C#C/C=C/[S@](C)=O | 0.0 |

C11H14N2 (±1 kJ/mol):

| isomer | enthalpy above the lowest of these (kJ/mol) |
| --- | --- |
| CC#C[C@H]1[C@H](C)[C@H](C#CN)[C@@H]2N[C@H]12 | 9.4 |
| CC#C[C@H]1[C@H](C)[C@H](C#CN)[C@H]2N[C@@H]12 | 0.0 |